Enthalpies of isomers of C9H7FN2OS, calculated (isolated molecules, 298.15 K, machine-learned potential, ±0.2 kcal/mol):

| isomer | ΔH relative to the lowest isomer listed (kcal/mol) |
| --- | --- |
| CSc1c(F)cc(/C=N/O)cc1C#N | 0.0 |
| CSc1c(F)cc(/C=N\O)cc1C#N | 2.2 |